Computed conformers (isolated molecules, atoms numbered as in the SMILES, hydrogens last, ±0.004 eV):

OB(O)CO[C@@H]1CCSCNC1:

conformer: shape | ΔE (eV)
- 1: H13-O1-B2-O3 0°; O1-B2-O3-H14 180°; O1-B2-C4-O5 -179°; B2-C4-O5-C6 -170°; C4-O5-C6-C7 -67°; hydrogen bond O3-H···O5 2.14 Å | 0.000
- 2: H13-O1-B2-O3 180°; O1-B2-O3-H14 -180°; O1-B2-C4-O5 2°; B2-C4-O5-C6 -170°; C4-O5-C6-C7 -65°; hydrogen bond O1-H···O5 2.14 Å | 0.111
- 3: H13-O1-B2-O3 177°; O1-B2-O3-H14 178°; O1-B2-C4-O5 -13°; B2-C4-O5-C6 -82°; C4-O5-C6-C7 -82°; hydrogen bond O1-H···O5 2.21 Å | 0.212
- 4: H13-O1-B2-O3 -1°; O1-B2-O3-H14 1°; O1-B2-C4-O5 1°; B2-C4-O5-C6 75°; C4-O5-C6-C7 -154°; hydrogen bond N11-H···O5 2.23 Å | 0.270

OB(O)COc1cncc(C(F)F)c1F:

- 1: H16-O1-B2-O3 0°; O1-B2-O3-H17 180°; O1-B2-C4-O5 179°; B2-C4-O5-C6 179°; C4-O5-C6-C7 1° | 0.000
- 2: H16-O1-B2-O3 -1°; O1-B2-O3-H17 179°; O1-B2-C4-O5 164°; B2-C4-O5-C6 -76°; C4-O5-C6-C7 2° | 0.091
- 3: H16-O1-B2-O3 3°; O1-B2-O3-H17 -178°; O1-B2-C4-O5 9°; B2-C4-O5-C6 58°; C4-O5-C6-C7 -170° | 0.241
- 4: H16-O1-B2-O3 1°; O1-B2-O3-H17 2°; O1-B2-C4-O5 9°; B2-C4-O5-C6 69°; C4-O5-C6-C7 6° | 0.299
- 5: H16-O1-B2-O3 3°; O1-B2-O3-H17 0°; O1-B2-C4-O5 8°; B2-C4-O5-C6 61°; C4-O5-C6-C7 -174° | 0.304

OB(O)COc1ncc(COc2csnn2)nn1:

- 1: H19-O1-B2-O3 -174°; O1-B2-O3-H20 8°; O1-B2-C4-O5 -151°; B2-C4-O5-C6 53°; C4-O5-C6-N7 -178° | 0.000
- 2: H19-O1-B2-O3 180°; O1-B2-O3-H20 180°; O1-B2-C4-O5 -1°; B2-C4-O5-C6 179°; C4-O5-C6-N7 -180° | 0.014
- 3: H19-O1-B2-O3 -4°; O1-B2-O3-H20 8°; O1-B2-C4-O5 -154°; B2-C4-O5-C6 54°; C4-O5-C6-N7 179° | 0.054
- 4: H19-O1-B2-O3 -178°; O1-B2-O3-H20 -178°; O1-B2-C4-O5 67°; B2-C4-O5-C6 -80°; C4-O5-C6-N7 -171°; hydrogen bond O1-H···N18 1.96 Å | 0.060
- 5: H19-O1-B2-O3 3°; O1-B2-O3-H20 -7°; O1-B2-C4-O5 155°; B2-C4-O5-C6 -56°; C4-O5-C6-N7 -179° | 0.078